Computed reaction enthalpies from bond strengths (isolated molecules, 298.15 K, bond dissociation enthalpies in kcal/mol, machine-learned potential, ±0.4 kcal/mol):

CCC=CC=N + C → CCC + C=CC=N: ΔH 5.6 kcal/mol
  broken: C-C in CCC=CC=N 101.6, C-H in C 104.7
  formed: C-C in CCC 89.0, C-H in C=CC=N 111.7

CN(C)C=CC=N + S → CN(C)C=CC=NS + [H][H]: ΔH 19.2 kcal/mol
  broken: N-H in CN(C)C=CC=N 91.2, S-H in S 90.9
  formed: N-S in CN(C)C=CC=NS 58.8, H-H in [H][H] 104.1